Computed proton affinities (isolated molecules, 298.15 K, from a machine-learned potential, ±0.5 kcal/mol)

CC#CCC(=O)N(C)COc1ccccc1

ion formed                    atom  proton affinity (kcal/mol)
CC#CCC(=[OH+])N(C)COc1ccccc1  O     219.4

CC#CCN(C)C(C)=O

ion formed           atom  proton affinity (kcal/mol)
CC#CCN(C)C(C)=[OH+]  O     220.2

CC(=O)CC(=O)N(C)CBr

ion formed               atom  proton affinity (kcal/mol)
CC(=O)CC(=[OH+])N(C)CBr  O     217.1